Calculated bond dissociation enthalpies (isolated molecules, 298.15 K, some bonds left out, from a machine-learned potential, ±0.4 kcal/mol)

CN(C)C1=CC1

bond: radicals formed, bond dissociation enthalpy (kcal/mol)
C-N: methyl radical ([CH3]) + C[N]C1=CC1, 68.4
C-H: [CH2]N(C)C1=CC1 + hydrogen atom ([H]), 92.2
C-H: CN(C)C1=C[CH]1 + hydrogen atom ([H]), 94.1
C-N: C[N]C + [C]1=CC1, 96.0
C-H: CN(C)C1=[C]C1 + hydrogen atom ([H]), 111.2

COC(=O)C1C=C1

C-O: methyl radical ([CH3]) + [O]C(=O)C1C=C1, 86.3
C-C: CO[C]=O + [CH]1C=C1, 95.9
C-H: COC(=O)[C]1C=C1 + hydrogen atom ([H]), 98.4
C-H: [CH2]OC(=O)C1C=C1 + hydrogen atom ([H]), 98.5
C-O: methoxy radical (C[O]) + O=[C]C1C=C1, 99.3
C-H: COC(=O)C1[C]=C1 + hydrogen atom ([H]), 110.4

COC1=CC1C(N)=O

C-C: COC1=C[CH]1 + N[C]=O, 86.5
C-H: COC1=C[C]1C(N)=O + hydrogen atom ([H]), 94.7
C-O: methoxy radical (C[O]) + NC(=O)C1[C]=C1, 97.8
C-N: COC1=CC1[C]=O + amino radical ([NH2]), 98.4
C-H: [CH2]OC1=CC1C(N)=O + hydrogen atom ([H]), 99.6
N-H: COC1=CC1C([NH])=O + hydrogen atom ([H]), 111.5
C-H: COC1=[C]C1C(N)=O + hydrogen atom ([H]), 112.1

COC1=CC1CCl

C-Cl: [CH2]C1C=C1OC + chlorine atom ([Cl]), 81.8
C-C: COC1=C[CH]1 + [CH2]Cl, 86.7
C-H: COC1=CC1[CH]Cl + hydrogen atom ([H]), 95.3
C-H: COC1=C[C]1CCl + hydrogen atom ([H]), 97.8
C-O: methoxy radical (C[O]) + ClCC1[C]=C1, 97.8
C-H: [CH2]OC1=CC1CCl + hydrogen atom ([H]), 99.5
C-H: COC1=[C]C1CCl + hydrogen atom ([H]), 112.4

COCC1=CC1N

C-O: methoxy radical (C[O]) + [CH2]C1=CC1N, 69.8
C-H: CO[CH]C1=CC1N + hydrogen atom ([H]), 80.7
C-O: methyl radical ([CH3]) + NC1C=C1C[O], 83.9
C-N: COCC1=C[CH]1 + amino radical ([NH2]), 88.2
C-C: [CH2]OC + NC1[C]=C1, 89.7
N-H: COCC1=CC1[NH] + hydrogen atom ([H]), 94.9
C-H: [CH2]OCC1=CC1N + hydrogen atom ([H]), 96.2
C-H: COCC1=C[C]1N + hydrogen atom ([H]), 96.5
C-H: COCC1=[C]C1N + hydrogen atom ([H]), 102.0

COCC1C=C1

C-O: methoxy radical (C[O]) + [CH2]C1C=C1, 81.1
C-O: methyl radical ([CH3]) + [O]CC1C=C1, 83.3
C-C: [CH2]OC + [CH]1C=C1, 87.0
C-H: CO[CH]C1C=C1 + hydrogen atom ([H]), 92.3
C-H: [CH2]OCC1C=C1 + hydrogen atom ([H]), 96.0
C-H: COC[C]1C=C1 + hydrogen atom ([H]), 99.9
C-H: COCC1[C]=C1 + hydrogen atom ([H]), 108.4

CS(=O)(=O)C1=CC1

C-S: methyl radical ([CH3]) + O=[S](=O)C1=CC1, 73.1
C-S: C[S](=O)=O + [C]1=CC1, 76.1
C-H: CS(=O)(=O)C1=C[CH]1 + hydrogen atom ([H]), 93.1
C-H: [CH2]S(=O)(=O)C1=CC1 + hydrogen atom ([H]), 104.4
C-H: CS(=O)(=O)C1=[C]C1 + hydrogen atom ([H]), 111.4

CS(=O)(=O)C1=CC1N

C-S: C[S](=O)=O + NC1[C]=C1, 70.5
C-S: methyl radical ([CH3]) + NC1C=C1[S](=O)=O, 72.4
C-H: CS(=O)(=O)C1=C[C]1N + hydrogen atom ([H]), 81.5
C-N: CS(=O)(=O)C1=C[CH]1 + amino radical ([NH2]), 83.3
N-H: CS(=O)(=O)C1=CC1[NH] + hydrogen atom ([H]), 98.6
C-H: CS(=O)(=O)C1=[C]C1N + hydrogen atom ([H]), 103.5
C-H: [CH2]S(=O)(=O)C1=CC1N + hydrogen atom ([H]), 104.5